Enthalpies of isomers (computed, isolated molecules, 298.15 K)

C16H22N2O3S (±0.9 kcal/mol):

{"isomer": "O=C(O[C@H]1Cc2c[nH]cc2CCO1)[C@@H]1CC[C@@H]2SCC[C@H]2N1", "relative_enthalpy_kcal_per_mol": 0.0}
{"isomer": "C[C@H](CS(=O)(=O)[C@H]1NCCC[C@@H]1N)c1cc2ccccc2o1", "relative_enthalpy_kcal_per_mol": 9.1}
{"isomer": "CN(c1ccc(C[C@H]2CS[C@H]3CCO[C@@H]23)o1)[C@]1(N)C[C@@H]1C=O", "relative_enthalpy_kcal_per_mol": 50.1}

C12H12FNO (±0.7 kcal/mol):

{"isomer": "NC(=O)C1=CCC[C@H]1c1ccc(F)cc1", "relative_enthalpy_kcal_per_mol": 0.0}
{"isomer": "C=C(/C=C/c1ccc(F)cc1)NC(C)=O", "relative_enthalpy_kcal_per_mol": 15.3}
{"isomer": "Nc1ccc(C[C@H](F)c2ccco2)cc1", "relative_enthalpy_kcal_per_mol": 16.8}
{"isomer": "C=C(C)[C@H]1C(=O)N[C@@H]1c1ccc(F)cc1", "relative_enthalpy_kcal_per_mol": 21.7}
{"isomer": "CC(=O)N[C@H]1C=C(c2ccc(F)cc2)C1", "relative_enthalpy_kcal_per_mol": 24.3}
{"isomer": "C=CCC[C@](O)(C#N)c1ccc(F)cc1", "relative_enthalpy_kcal_per_mol": 28.5}
{"isomer": "CC(C)c1cc(-c2ccc(F)cc2)no1", "relative_enthalpy_kcal_per_mol": 30.4}
{"isomer": "C=C/C=C(\\CN)C(=O)c1ccc(F)cc1", "relative_enthalpy_kcal_per_mol": 31.9}
{"isomer": "CC(=O)NC=C=CCc1ccc(F)cc1", "relative_enthalpy_kcal_per_mol": 33.6}
{"isomer": "C=C[C@H](C=O)N/C=C/c1ccc(F)cc1", "relative_enthalpy_kcal_per_mol": 40.9}
{"isomer": "C#CC/C(=N\\Cc1ccc(F)cc1)OC", "relative_enthalpy_kcal_per_mol": 62.6}
{"isomer": "Fc1cccc(/N=C/[C@H]2O[C@@H]3CC[C@H]23)c1", "relative_enthalpy_kcal_per_mol": 63.5}

C16H19F3O2 (±0.3 kcal/mol):

{"isomer": "FC(F)(F)Oc1cccc(CC[C@H]2CC[C@@H]3CO[C@@H]3C2)c1", "relative_enthalpy_kcal_per_mol": 0.0}
{"isomer": "FC(F)(F)Oc1cccc(CC[C@H]2CC[C@H]3CO[C@H]3C2)c1", "relative_enthalpy_kcal_per_mol": 0.9}
{"isomer": "FC(F)(F)Oc1cccc(CC[C@H]2CC[C@@H]3CO[C@H]3C2)c1", "relative_enthalpy_kcal_per_mol": 9.5}
{"isomer": "FC(F)(F)Oc1cccc(CC[C@H]2CC[C@H]3CO[C@@H]3C2)c1", "relative_enthalpy_kcal_per_mol": 12.9}

C11H19N4O2P (±0.3 kcal/mol):

{"isomer": "CP(C)[C@@H]1C[C@@](CCO)(C(=O)Nc2cn[nH]n2)C1", "relative_enthalpy_kcal_per_mol": 0.0}
{"isomer": "CP(C)[C@@H]1C[C@](CCO)(C(=O)Nc2cn[nH]n2)C1", "relative_enthalpy_kcal_per_mol": 0.0}

C8H19O2P (±0.5 kcal/mol):

{"isomer": "CO[C@](O)(CP(C)C)C(C)C", "relative_enthalpy_kcal_per_mol": 0.0}
{"isomer": "CCCC(OC)(OC)P(C)C", "relative_enthalpy_kcal_per_mol": 21.0}

C12H18O3 (±0.7 kcal/mol):

{"isomer": "CO[C@](O)(CCCO)c1ccc(C)cc1", "relative_enthalpy_kcal_per_mol": 0.0}
{"isomer": "COCC[C@H](O)[C@@H](O)c1ccc(C)cc1", "relative_enthalpy_kcal_per_mol": 7.1}

C13H20N2O (±0.7 kcal/mol):

{"isomer": "CC(C)(C)CC(=N)OCc1ccc(N)cc1", "relative_enthalpy_kcal_per_mol": 0.0}
{"isomer": "CC(C)c1noc2c1NC[C@H]1CCCC[C@H]21", "relative_enthalpy_kcal_per_mol": 26.5}
{"isomer": "C[C@H]1[C@H](O)C[C@@H]1NCc1ccccc1CN", "relative_enthalpy_kcal_per_mol": 26.5}

C15H20O (±0.3 kcal/mol):

{"isomer": "C=C(/C=C/c1ccc(OC)cc1)C(C)(C)C", "relative_enthalpy_kcal_per_mol": 0.0}
{"isomer": "C=C(/C=C\\c1ccc(OC)cc1)C(C)(C)C", "relative_enthalpy_kcal_per_mol": 3.1}